Computed reaction enthalpies from bond strengths (gas phase, 298.15 K, bond dissociation enthalpies in kcal/mol, from a machine-learned potential, ±0.5 kcal/mol)

SCCCCS + CCl -> C + SCCCC(S)Cl
Broken: H-C in SCCCCS 93.4, C-Cl in CCl 83.6
Formed: H-C in C 104.7, C-Cl in SCCCC(S)Cl 76.7
ΔH = 177.0 - 181.4 = -4.4 kcal/mol